Calculated tautomers (isolated molecules, 298.15 K, ±1.7 kJ/mol)

tautomer A	tautomer B	ΔH (A to B) (kJ/mol)	ΔG (A to B) (kJ/mol)
OC(O)=C1NCCCO1	O=C(O)C1NCCCO1	-93.8	-93.5